## Bond dissociation enthalpies, calculated (gas phase, 298.15 K, some bonds left out, ±2 kJ/mol)

### COC1CCC(C(C)=O)C(OC(C)=O)C1

| bond | radicals formed | bond dissociation enthalpy (kJ/mol) |
| --- | --- | --- |
| C-O | [CH3] (methyl radical) + CC(=O)OC1CC([O])CCC1C(C)=O | 353 |
| C-O | C[O] (methoxy radical) + CC(=O)OC1C[CH]CCC1C(C)=O | 363 |
| C-C | COC1CC[CH]C(OC(C)=O)C1 + C[C]=O (acetyl radical) | 352 |
| C-C | COC1CCC([C]=O)C(OC(C)=O)C1 + [CH3] (methyl radical) | 357 |
| C-O | COC1C[CH]C(C(C)=O)CC1 + CC([O])=O | 379 |
| C-O | COC1CCC(C(C)=O)C([O])C1 + C[C]=O (acetyl radical) | 423 |
| C-C | COC1CCC(C(C)=O)C(O[C]=O)C1 + [CH3] (methyl radical) | 395 |
| C-H | [CH2]OC1CCC(C(C)=O)C(OC(C)=O)C1 + [H] (hydrogen atom) | 399 |
| C-H | CO[C]1CCC(C(C)=O)C(OC(C)=O)C1 + [H] (hydrogen atom) | 399 |
| C-H | COC1[CH]CC(C(C)=O)C(OC(C)=O)C1 + [H] (hydrogen atom) | 418 |
| C-H | COC1C[CH]C(C(C)=O)C(OC(C)=O)C1 + [H] (hydrogen atom) | 419 |
| C-H | COC1CC[C](C(C)=O)C(OC(C)=O)C1 + [H] (hydrogen atom) | 382 |
| C-H | [CH2]C(=O)C1CCC(OC)CC1OC(C)=O + [H] (hydrogen atom) | 404 |
| C-H | COC1CCC(C(C)=O)[C](OC(C)=O)C1 + [H] (hydrogen atom) | 421 |
| C-H | [CH2]C(=O)OC1CC(OC)CCC1C(C)=O + [H] (hydrogen atom) | 414 |
| C-H | COC1[CH]C(OC(C)=O)C(C(C)=O)CC1 + [H] (hydrogen atom) | 424 |

### C=CCNC=CO

| bond | radicals formed | bond dissociation enthalpy (kJ/mol) |
| --- | --- | --- |
| C-C | [CH]=C (vinyl radical) + [CH2]NC=CO | 382 |
| C-N | [CH2]C=C (allyl radical) + [NH]C=CO | 188 |
| C-N | C=CC[NH] + [CH]=CO | 411 |
| C-O | [CH]=CNCC=C + [OH] (hydroxyl radical) | 448 |
| C-H | [CH]=CCNC=CO + [H] (hydrogen atom) | 467 |
| C-H | C=[C]CNC=CO + [H] (hydrogen atom) | 450 |
| C-H | C=C[CH]NC=CO + [H] (hydrogen atom) | 318 |
| N-H | C=CC[N]C=CO + [H] (hydrogen atom) | 314 |
| C-H | C=CCN[C]=CO + [H] (hydrogen atom) | 443 |
| C-H | C=CCNC=[C]O + [H] (hydrogen atom) | 463 |
| O-H | C=CCNC=C[O] + [H] (hydrogen atom) | 283 |

### CC(=O)NC(Cl)Cc1ccc(C(F)(F)F)cc1

| bond | radicals formed | bond dissociation enthalpy (kJ/mol) |
| --- | --- | --- |
| C-C | [CH3] (methyl radical) + O=[C]NC(Cl)Cc1ccc(C(F)(F)F)cc1 | 377 |
| C-N | C[C]=O (acetyl radical) + [NH]C(Cl)Cc1ccc(C(F)(F)F)cc1 | 404 |
| C-N | CC([NH])=O + FC(F)(F)c1ccc(C[CH]Cl)cc1 | 401 |
| C-Cl | CC(=O)N[CH]Cc1ccc(C(F)(F)F)cc1 + [Cl] (chlorine atom) | 333 |
| C-C | CC(=O)N[CH]Cl + [CH2]c1ccc(C(F)(F)F)cc1 | 313 |
| C-C | [CH2]C(Cl)NC(C)=O + FC(F)(F)c1cc[c]cc1 | 436 |
| C-C | CC(=O)NC(Cl)Cc1cc[c]cc1 + F[C](F)F | 462 |
| C-F | CC(=O)NC(Cl)Cc1ccc([C](F)F)cc1 + [F] (fluorine atom) | 498 |
| C-H | [CH2]C(=O)NC(Cl)Cc1ccc(C(F)(F)F)cc1 + [H] (hydrogen atom) | 412 |
| N-H | CC(=O)[N]C(Cl)Cc1ccc(C(F)(F)F)cc1 + [H] (hydrogen atom) | 457 |
| C-H | CC(=O)N[C](Cl)Cc1ccc(C(F)(F)F)cc1 + [H] (hydrogen atom) | 398 |
| C-H | CC(=O)NC(Cl)[CH]c1ccc(C(F)(F)F)cc1 + [H] (hydrogen atom) | 377 |
| C-H | CC(=O)NC(Cl)Cc1[c]cc(C(F)(F)F)cc1 + [H] (hydrogen atom) | 476 |
| C-H | CC(=O)NC(Cl)Cc1c[c]c(C(F)(F)F)cc1 + [H] (hydrogen atom) | 478 |

### CSc1cccc2ccc(C)cc12

| bond | radicals formed | bond dissociation enthalpy (kJ/mol) |
| --- | --- | --- |
| C-S | [CH3] (methyl radical) + Cc1ccc2cccc([S])c2c1 | 271 |
| C-S | C[S] + Cc1ccc2ccc[c]c2c1 | 361 |
| C-C | CSc1cccc2cc[c]cc12 + [CH3] (methyl radical) | 434 |
| C-H | [CH2]Sc1cccc2ccc(C)cc12 + [H] (hydrogen atom) | 394 |
| C-H | CSc1[c]ccc2ccc(C)cc12 + [H] (hydrogen atom) | 473 |
| C-H | CSc1c[c]cc2ccc(C)cc12 + [H] (hydrogen atom) | 472 |
| C-H | CSc1cc[c]c2ccc(C)cc12 + [H] (hydrogen atom) | 473 |
| C-H | CSc1cccc2[c]cc(C)cc12 + [H] (hydrogen atom) | 472 |
| C-H | CSc1cccc2c[c]c(C)cc12 + [H] (hydrogen atom) | 471 |
| C-H | [CH2]c1ccc2cccc(SC)c2c1 + [H] (hydrogen atom) | 371 |
| C-H | CSc1cccc2ccc(C)[c]c12 + [H] (hydrogen atom) | 472 |

### NC(CS)CCl

| bond | radicals formed | bond dissociation enthalpy (kJ/mol) |
| --- | --- | --- |
| C-N | [NH2] (amino radical) + SC[CH]CCl | 359 |
| C-C | N[CH]CCl + [CH2]S | 314 |
| C-S | [CH2]C(N)CCl + [SH] (sulfanyl radical) | 316 |
| C-C | N[CH]CS + [CH2]Cl | 340 |
| C-Cl | [CH2]C(N)CS + [Cl] (chlorine atom) | 358 |
| N-H | [NH]C(CS)CCl + [H] (hydrogen atom) | 426 |
| C-H | N[C](CS)CCl + [H] (hydrogen atom) | 369 |
| C-H | NC([CH]S)CCl + [H] (hydrogen atom) | 399 |
| S-H | NC(C[S])CCl + [H] (hydrogen atom) | 364 |
| C-H | NC([CH]Cl)CS + [H] (hydrogen atom) | 412 |

### FC(F)(F)c1cc(C2CC2)no1

| bond | radicals formed | bond dissociation enthalpy (kJ/mol) |
| --- | --- | --- |
| C-F | [F] (fluorine atom) + F[C](F)c1cc(C2CC2)no1 | 494 |
| C-C | F[C](F)F + [c]1cc(C2CC2)no1 | 466 |
| C-C | FC(F)(F)c1c[c]no1 + [CH]1CC1 | 502 |
| C-H | FC(F)(F)c1[c]c(C2CC2)no1 + [H] (hydrogen atom) | 509 |
| C-H | FC(F)(F)c1cc([C]2CC2)no1 + [H] (hydrogen atom) | 427 |
| C-H | FC(F)(F)c1cc(C2[CH]C2)no1 + [H] (hydrogen atom) | 457 |

### N#CCOC(=S)CCC(=O)O

| bond | radicals formed | bond dissociation enthalpy (kJ/mol) |
| --- | --- | --- |
| C-C | [C]#N + [CH2]OC(=S)CCC(=O)O | 478 |
| C-O | [CH2]C#N + [O]C(=S)CCC(=O)O | 212 |
| C-O | N#CC[O] + O=C(O)CC[C]=S | 397 |
| C-C | N#CCO[C]=S + [CH2]CC(=O)O | 382 |
| C-C | [CH2]C(=S)OCC#N + [CH2]C(=O)O | 314 |
| C-C | [CH2]CC(=S)OCC#N + O=[C]O | 391 |
| C-O | N#CCOC(=S)CC[C]=O + [OH] (hydroxyl radical) | 458 |
| C-H | N#C[CH]OC(=S)CCC(=O)O + [H] (hydrogen atom) | 382 |
| C-H | N#CCOC(=S)[CH]CC(=O)O + [H] (hydrogen atom) | 371 |
| C-H | N#CCOC(=S)C[CH]C(=O)O + [H] (hydrogen atom) | 403 |
| O-H | N#CCOC(=S)CCC([O])=O + [H] (hydrogen atom) | 464 |

### NCC1CC(CO)C(=O)O1

| bond | radicals formed | bond dissociation enthalpy (kJ/mol) |
| --- | --- | --- |
| C-N | [NH2] (amino radical) + [CH2]C1CC(CO)C(=O)O1 | 368 |
| C-C | [CH2]N + O=C1O[CH]CC1CO | 352 |
| C-C | NCC1C[CH]C(=O)O1 + [CH2]O | 350 |
| C-O | [CH2]C1CC(CN)OC1=O + [OH] (hydroxyl radical) | 407 |
| N-H | [NH]CC1CC(CO)C(=O)O1 + [H] (hydrogen atom) | 423 |
| C-H | NC[C]1CC(CO)C(=O)O1 + [H] (hydrogen atom) | 409 |
| C-H | NCC1[CH]C(CO)C(=O)O1 + [H] (hydrogen atom) | 419 |
| C-H | NCC1C[C](CO)C(=O)O1 + [H] (hydrogen atom) | 389 |
| C-H | NCC1CC([CH]O)C(=O)O1 + [H] (hydrogen atom) | 396 |
| O-H | NCC1CC(C[O])C(=O)O1 + [H] (hydrogen atom) | 451 |